Geometry and vibrations of CS(=O)(=O)[C@H]1C[C@H]([C@H](O)[C@H]2C[C@@H]3CC[C@@H]3N2)[C@@H]2CCCC[C@@H]21, C17H29NO3S, computed (gas phase, Å, at the energy minimum)

51
C17H29NO3S
C 0.868 2.977 -3.388
H 0.984 -4.507 3.152
H 2.399 2.045 -2.486
H 1.552 -0.520 -1.393
C 2.036 -3.336 1.667
H -0.226 0.896 -2.087
H 0.012 -4.043 1.772
H -4.037 -1.988 1.091
H -0.737 -1.203 -0.707
S -2.546 -0.586 2.262
H 1.029 -2.222 4.000
H -0.617 2.636 -0.408
H 2.412 -4.210 1.135
H -0.655 1.661 -4.296
C 0.285 -2.474 3.239
H -1.507 0.253 -0.088
H -4.778 -0.472 1.670
N 1.495 1.768 -2.859
C -3.911 -0.913 1.185
C -1.152 -1.308 1.422
C 0.052 3.649 -2.229
H 0.273 4.690 -2.003
H 2.632 -1.970 0.100
H 0.468 0.997 1.003
H -1.979 2.776 -2.519
C -0.781 -0.524 0.146
C -1.253 3.411 -3.027
C 0.084 -1.248 2.354
H 1.601 3.584 -3.913
C 1.397 0.394 -0.811
C 1.740 -2.211 0.681
C -0.447 2.721 -4.155
H -0.503 3.216 -5.122
C 0.606 0.070 0.440
O 2.665 0.909 -0.395
H 0.987 -2.566 -0.032
C 1.244 -0.951 1.389
C 0.785 -3.687 2.462
H 1.100 3.070 -0.424
H 3.326 0.624 -1.027
H -0.643 -2.696 3.767
H -1.442 -2.339 1.211
O -2.356 0.838 2.313
H -3.739 -0.445 0.220
O -2.770 -1.314 3.479
H 2.824 -3.017 2.356
H 2.079 -0.506 1.933
C 0.671 1.393 -1.702
C 0.268 2.720 -1.040
H -0.037 -0.370 2.995
H -1.755 4.325 -3.335

Vibrational wavenumbers, cm⁻¹: 25, 38, 47, 57, 65, 95, 117, 122, 137, 160, 171, 191, 198, 210, 228, 253, 270, 282, 304, 325, 355, 370, 371, 425, 441, 455, 461, 496, 514, 526, 567, 600, 607, 623, 678, 718, 748, 754, 765, 770, 804, 838, 841, 851, 870, 871, 903, 906, 916, 922, 932, 950, 957, 964, 967, 968, 984, 1006, 1018, 1030, 1042, 1057, 1065, 1070, 1091, 1101, 1109, 1122, 1135, 1137, 1158, 1165, 1167, 1169, 1183, 1188, 1202, 1215, 1226, 1232, 1255, 1260, 1264, 1267, 1279, 1280, 1296, 1302, 1308, 1311, 1319, 1330, 1337, 1346, 1350, 1353, 1358, 1361, 1364, 1372, 1382, 1391, 1393, 1401, 1403, 1416, 1442, 1463, 1463, 1473, 1478, 1488, 1491, 1493, 1494, 1498, 1500, 1509, 3007, 3011, 3018, 3022, 3028, 3030, 3038, 3040, 3042, 3051, 3053, 3061, 3064, 3068, 3073, 3075, 3077, 3080, 3093, 3096, 3097, 3105, 3107, 3113, 3132, 3167, 3173, 3476, 3857
Zero-point energy: 1188.0 kJ/mol
Entropy at 298.15 K (vibrations below 60 cm^-1 counted as 60): 627.5 J/(mol K)
Rotational constants (GHz): 0.396, 0.168, 0.129